**Bond dissociation enthalpy by substituent (calculated, isolated molecules, 298.15 K, from a machine-learned potential, ±1.9 kJ/mol)**

substituent	molecule	product	bond dissociation enthalpy (kJ/mol)
dimethylphosphoryl	CC(CCN)P(C)(C)=O	[CH2]C(CCN)P(C)(C)=O + [H]	419
methylthio	CSC(C)CCN	[CH2]C(CCN)SC + [H]	421
mercapto	CC(S)CCN	[CH2]C(S)CCN + [H]	423
hydroxymethyl	CC(CO)CCN	[CH2]C(CO)CCN + [H]	423
acetyl	CC(=O)C(C)CCN	[CH2]C(CCN)C(C)=O + [H]	424
carboxy	CC(CCN)C(=O)O	[CH2]C(CCN)C(=O)O + [H]	428
trifluoromethyl	CC(CCN)C(F)(F)F	[CH2]C(CCN)C(F)(F)F + [H]	429
hydroxy	CC(O)CCN	[CH2]C(O)CCN + [H]	429
methoxycarbonyl	COC(=O)C(C)CCN	[CH2]C(CCN)C(=O)OC + [H]	429
ethynyl	C#CC(C)CCN	C#CC([CH2])CCN + [H]	429
acetamido	CC(=O)NC(C)CCN	[CH2]C(CCN)NC(C)=O + [H]	431
fluoro	CC(F)CCN	[CH2]C(F)CCN + [H]	431

substituent	molecule	product	bond dissociation enthalpy (kJ/mol)
4-methylphenyl	CC(=O)CCPc1ccc(C)cc1	CC(=O)C[CH]Pc1ccc(C)cc1 + [H]	403
H	CC(=O)CCP	CC(=O)C[CH]P + [H]	405
phenoxy	CC(=O)CCPOc1ccccc1	CC(=O)C[CH]POc1ccccc1 + [H]	406
carboxy	CC(=O)CCPC(=O)O	CC(=O)C[CH]PC(=O)O + [H]	407
formyl	CC(=O)CCPC=O	CC(=O)C[CH]PC=O + [H]	412
cyano	CC(=O)CCPC#N	CC(=O)C[CH]PC#N + [H]	413